Computed conformers (isolated molecules, atoms numbered as in the SMILES, hydrogens last, machine-learned potential, ±0.1 kcal/mol)

CC(=O)O[C@H]1CN1c1ccccc1:

conformer,shape,ΔE (kcal/mol)
1,C1-C2-O4-C5 176°; C2-O4-C5-C6 -158°; C6-N7-C8-C9 54°,0.00
2,C1-C2-O4-C5 175°; C2-O4-C5-C6 -166°; C6-N7-C8-C9 -42°,2.18
3,C1-C2-O4-C5 -180°; C2-O4-C5-C6 95°; C6-N7-C8-C9 51°,2.19
4,C1-C2-O4-C5 -180°; C2-O4-C5-C6 93°; C6-N7-C8-C9 -46°,4.14
5,C1-C2-O4-C5 177°; C2-O4-C5-C6 -156°; C6-N7-C8-C9 -24°,4.18

CC(C)(C)CSC(=O)Cc1ccc(C#N)cc1:

conformer,shape,ΔE (kcal/mol)
1,C1-C2-C5-S6 180°; C2-C5-S6-C7 -97°; C5-S6-C7-O8 -7°; S6-C7-C9-C10 -94°; C7-C9-C10-C11 -76°,0.00
2,C1-C2-C5-S6 61°; C2-C5-S6-C7 -97°; C5-S6-C7-O8 -6°; S6-C7-C9-C10 -94°; C7-C9-C10-C11 -69°,0.01
3,C1-C2-C5-S6 61°; C2-C5-S6-C7 -99°; C5-S6-C7-O8 -6°; S6-C7-C9-C10 -100°; C7-C9-C10-C11 98°,0.07
4,C1-C2-C5-S6 61°; C2-C5-S6-C7 100°; C5-S6-C7-O8 2°; S6-C7-C9-C10 -168°; C7-C9-C10-C11 68°,1.76

O[C@H](c1cccc2n[nH]nc12)[C@H]1CO[C@H]2NCC[C@H]12:

conformer,shape,ΔE (kcal/mol)
1,H20-O1-C2-C3 48°; O1-C2-C3-C4 145°; O1-C2-C12-C13 -53°; hydrogen bond O1-H···N10 2.09 Å,0.00
2,H20-O1-C2-C3 -56°; O1-C2-C3-C4 -37°; O1-C2-C12-C13 -175°,0.71
3,H20-O1-C2-C3 -67°; O1-C2-C3-C4 -17°; O1-C2-C12-C13 -61°,1.22

O[C@H](c1cccc2n[nH]nc12)[C@H]1CO[C@@H]2NCC[C@@H]12:

conformer,shape,ΔE (kcal/mol)
1,H20-O1-C2-C3 58°; O1-C2-C3-C4 129°; O1-C2-C12-C13 -177°; hydrogen bond O1-H···N10 2.25 Å,0.00
2,H20-O1-C2-C3 -67°; O1-C2-C3-C4 -14°; O1-C2-C12-C13 -67°,1.15
3,H20-O1-C2-C3 58°; O1-C2-C3-C4 130°; O1-C2-C12-C13 -178°; hydrogen bond O1-H···N10 2.23 Å,1.25
4,H20-O1-C2-C3 -169°; O1-C2-C3-C4 -9°; O1-C2-C12-C13 -65°,1.98
5,H20-O1-C2-C3 -53°; O1-C2-C3-C4 -41°; O1-C2-C12-C13 178°,2.37

CC(=O)c1nccn1C=O:

conformer,shape,ΔE (kcal/mol)
1,C1-C2-C4-N5 0°; C7-N8-C9-O10 0°,0.00
2,C1-C2-C4-N5 35°; C7-N8-C9-O10 -155°,7.56

Cc1[nH]c(Oc2c[nH]nn2)c(N)c1NNC(F)F:

conformer,shape,ΔE (kcal/mol)
1,N3-C4-O5-C6 45°; C4-O5-C6-C7 147°; C4-C11-N12-H25 -9°; C11-C13-N14-N15 -55°; C13-N14-N15-C16 -93°; hydrogen bond N3-H···N10 2.16 Å,0.00
2,N3-C4-O5-C6 113°; C4-O5-C6-C7 15°; C4-C11-N12-H25 -151°; C11-C13-N14-N15 -64°; C13-N14-N15-C16 -77°,0.90
3,N3-C4-O5-C6 -54°; C4-O5-C6-C7 -149°; C4-C11-N12-H25 139°; C11-C13-N14-N15 61°; C13-N14-N15-C16 -160°; hydrogen bond N3-H···N10 2.21 Å,0.95
4,N3-C4-O5-C6 49°; C4-O5-C6-C7 156°; C4-C11-N12-H25 159°; C11-C13-N14-N15 -81°; C13-N14-N15-C16 -78°; hydrogen bond N3-H···N10 2.18 Å,1.56
5,N3-C4-O5-C6 -8°; C4-O5-C6-C7 -173°; C4-C11-N12-H25 -69°; C11-C13-N14-N15 118°; C13-N14-N15-C16 -81°; hydrogen bond N3-H···N10 2.05 Å,1.76